Enthalpies of isomers, calculated (gas phase, 298.15 K)

C13H29N3O3Si (±0.3 kcal/mol):

| isomer | relative enthalpy (kcal/mol) |
| --- | --- |
| CC(=O)N[C@H](N)[C@H]1O[C@@H]([Si](C)(C)C)COC[C@@H]1N(C)C | 0.0 |
| CC(=O)N[C@H](N)[C@H]1O[C@@H]([Si](C)(C)C)COC[C@H]1N(C)C | 2.6 |
| CC(=O)N[C@H](N)[C@@H]1O[C@H]([Si](C)(C)C)COC[C@@H]1N(C)C | 3.2 |
| CC(=O)N[C@H](N)[C@H]1O[C@H]([Si](C)(C)C)COC[C@H]1N(C)C | 7.6 |

C11H15NO2 (±0.6 kcal/mol):

| isomer | relative enthalpy (kcal/mol) |
| --- | --- |
| Cc1ccc(CC(=O)NCCO)cc1 | 0.0 |
| CC(=O)Oc1cc(C(C)(C)C)ccn1 | 0.3 |
| CC(C)COc1cccc(C(N)=O)c1 | 1.2 |
| CN(CO)C(=O)CCc1ccccc1 | 6.0 |
| CC[C@H](NC(=O)c1ccccc1)OC | 7.3 |
| CN(Cc1ccccc1)C(=O)CCO | 8.7 |
| O[C@H](c1cccnc1)[C@H]1CCCOC1 | 23.7 |
| OC[C@H]1CN(c2ccccc2)CCO1 | 29.5 |
| COC[C@H](C=O)c1cccc(CN)c1 | 33.9 |
| COCC(=O)c1cccc(N(C)C)c1 | 37.7 |
| CN(C)CC(=O)COc1ccccc1 | 38.5 |
| C[C@H](CCc1ccccc1)C[N+](=O)[O-] | 67.1 |

C9H10S (±0.5 kcal/mol):

| isomer | relative enthalpy (kcal/mol) |
| --- | --- |
| C1=C(c2cccs2)CCC1 | 0.0 |
| C1=C[C@H](c2cccs2)CC1 | 5.0 |
| C=C/C=C/Cc1cccs1 | 17.6 |
| CC(C)C#Cc1ccsc1 | 27.1 |

C9H13NO (±0.5 kcal/mol):

| isomer | relative enthalpy (kcal/mol) |
| --- | --- |
| C#CC/C=C/C(=O)CN(C)C | 0.0 |
| C#CN1CCO[C@H](C2CC2)C1 | 11.1 |

C8H15N3O (±0.2 kcal/mol):

| isomer | relative enthalpy (kcal/mol) |
| --- | --- |
| O/N=C/[C@H]1NC[C@H]2CNCC[C@H]21 | 0.0 |
| O/N=C\[C@H]1NC[C@H]2CNCC[C@H]21 | 0.2 |
| O/N=C/[C@H]1NC[C@H]2CNCC[C@@H]21 | 0.5 |
| O/N=C\[C@H]1NC[C@H]2CNCC[C@@H]21 | 1.1 |

C7H10ClN (±0.19 kcal/mol):

| isomer | relative enthalpy (kcal/mol) |
| --- | --- |
| N#C[C@@H]1CC[C@@H](Cl)CC1 | 0.0 |
| N#C[C@@H]1CC[C@H](Cl)CC1 | 0.8 |

C6H10N2O4 (±0.2 kcal/mol):

| isomer | relative enthalpy (kcal/mol) |
| --- | --- |
| NC(=O)[C@H]1CCC[C@@H]([N+](=O)[O-])O1 | 0.0 |
| NC(=O)[C@H]1CCC[C@H]([N+](=O)[O-])O1 | 2.0 |

C11H16F4N2O3 (±0.9 kcal/mol):

| isomer | relative enthalpy (kcal/mol) |
| --- | --- |
| CC(C)(C)CC[C@H](Oc1nnco1)[C@H](F)OC(F)(F)F | 0.0 |
| C=C[C@H]1CC[C@@](OC(F)(F)F)(C(=O)OCNN)[C@H](F)C1 | 6.0 |